Calculated positions (nm) and forces (kJ/mol/nm, ±9), distorted molecules. Atoms in the order of the SMILES, hydrogens last

# Clc1cccc(/C=C\Br)c1

Energy above the relaxed shape: 30.6 kJ/mol

16
positions, forces
Cl 0.1308 0.3291 -0.0071 5 4 2
C 0.0444 0.1831 -0.0418 -23 19 -1
C -0.0500 0.1829 -0.1435 -12 -36 -9
C -0.1170 0.0643 -0.1718 12 48 -5
C -0.0899 -0.0506 -0.0989 19 40 28
C 0.0033 -0.0491 0.0054 -111 79 -375
C 0.0268 -0.1741 0.0785 -775 1127 -2831
C 0.0604 -0.1858 0.2017 1053 -4295 3679
Br 0.0902 -0.0652 0.3378 46 695 277
C 0.0719 0.0695 0.0329 7 -57 12
H -0.0694 0.2731 -0.1995 1 4 -3
H -0.1900 0.0619 -0.2513 -11 2 -11
H -0.1420 -0.1426 -0.1219 -3 -9 -6
H 0.0094 -0.2647 0.0213 54 -5 157
H 0.0731 -0.2955 0.2444 -258 2375 -894
H 0.1471 0.0737 0.1101 -2 10 -18

# CCC[C@H](F)C(=O)O

Energy above the relaxed shape: 34.4 kJ/mol

17
positions, forces
C 0.1185 -0.1049 -0.1782 3807 796 -993
C 0.0375 -0.0749 -0.0632 -1970 -223 2815
C 0.0643 0.0620 0.0034 -30 -510 -1180
C -0.0231 0.0926 0.1200 -133 -255 1250
F 0.0012 -0.0028 0.2221 -30 287 -72
C -0.1721 0.0892 0.0882 986 -1335 765
O -0.2167 0.1603 0.0069 -990 1912 -1902
O -0.2475 -0.0009 0.1505 968 -926 1393
H 0.1041 -0.0317 -0.2569 -102 90 -244
H 0.2311 -0.0963 -0.1513 -1581 -195 -414
H 0.1061 -0.2020 -0.2199 -317 -751 -186
H -0.0682 -0.0832 -0.0930 74 288 194
H 0.0484 -0.1523 0.0163 88 360 -499
H 0.1700 0.0699 0.0287 -61 28 246
H 0.0430 0.1395 -0.0687 48 326 -326
H -0.0031 0.1918 0.1629 93 -335 -108
H -0.1874 -0.0476 0.2146 -851 444 -737